## Computed tautomeric equilibria (gas phase, 298.15 K, machine-learned potential, ±0.7 kcal/mol)

tautomer A                         tautomer B                         ΔH (A to B) (kcal/mol)  ΔG (A to B) (kcal/mol)
CC(=O)C1=CC2C=CCC(=S)C2=N1         CC(=O)c1cc2cccc(S)c2[nH]1          -52.0                   -52.1
CC(O)=C1CC2=CC=CC(=S)C2=N1         CC(=O)c1cc2cccc(S)c2[nH]1          -37.5                   -38.5
CC(=O)C1=NC2C(=S)C=CCC2=C1         CC(=O)c1cc2cccc(S)c2[nH]1          -44.7                   -44.8
CC(=O)C1=Nc2c(S)cccc2C1            CC(=O)c1cc2cccc(S)c2[nH]1          -10.9                   -11.2
C=C(O)C1C=CC=C2C=C(c3ccccc3)N=C21  CC(=O)c1cccc2cc(-c3ccccc3)[nH]c12  -49.8                   -50.1
CC(=O)C1C=CC=C2C=C(c3ccccc3)N=C21  CC(=O)c1cccc2cc(-c3ccccc3)[nH]c12  -40.3                   -39.6
C=C(O)c1cccc2cc(-c3ccccc3)[nH]c12  CC(=O)c1cccc2cc(-c3ccccc3)[nH]c12  -16.1                   -16.3
CC(=O)C1C=CC=C2C=C(Br)N=C21        CC(=O)c1cccc2cc(Br)[nH]c12         -40.3                   -39.5
C=C(O)c1cccc2cc(Br)[nH]c12         CC(=O)c1cccc2cc(Br)[nH]c12         -15.6                   -15.8
C=C(O)C1C=CC=C2C=C(Br)N=C21        CC(=O)c1cccc2cc(Br)[nH]c12         -49.9                   -50.1
CC(O)=c1cccc2c1=NC(Br)=C2          CC(=O)c1cccc2cc(Br)[nH]c12         -18.9                   -18.8
CC(=O)C1C=CC=C2C=C(C(C)(C)C)N=C21  CC(=O)c1cccc2cc(C(C)(C)C)[nH]c12   -40.6                   -39.7
C=C(O)C1C=CC=C2C=C(C(C)(C)C)N=C21  CC(=O)c1cccc2cc(C(C)(C)C)[nH]c12   -49.8                   -50.0
C=C(O)c1cccc2cc(C(C)(C)C)[nH]c12   CC(=O)c1cccc2cc(C(C)(C)C)[nH]c12   -16.3                   -16.5
C=C(O)C1C=CC=C2C=C(C(C)C)N=C21     CC(=O)c1cccc2cc(C(C)C)[nH]c12      -50.0                   -50.1
C=C(O)c1cccc2cc(C(C)C)[nH]c12      CC(=O)c1cccc2cc(C(C)C)[nH]c12      -16.4                   -16.5
CC(=O)C1C=CC=C2C=C(C(C)C)N=C21     CC(=O)c1cccc2cc(C(C)C)[nH]c12      -40.8                   -39.9
C=C(O)C1C=CC=C2C=C(C3CC3)N=C21     CC(=O)c1cccc2cc(C3CC3)[nH]c12      -50.5                   -50.6
C=C(O)c1cccc2cc(C3CC3)[nH]c12      CC(=O)c1cccc2cc(C3CC3)[nH]c12      -16.1                   -16.3
CC(=O)C1C=CC=C2C=C(C3CC3)N=C21     CC(=O)c1cccc2cc(C3CC3)[nH]c12      -41.3                   -40.5